## Torsional profiles of CC(C)/C=C/O, computed (isolated molecules, the rest relaxed at each angle, atoms numbered as in the SMILES, hydrogens last, machine-learned potential, ±0.4 kJ/mol)

C1-C2-C4-C5 angle (degrees)	energy (kJ/mol)
0	1.9
30	6.0
60	9.9
90	3.7
120	0.0
150	4.4
180	10.0
210	4.4
240	0.0
270	3.7
300	9.9
330	6.0